**Calculated heats of reaction (isolated molecules, 298.15 K, from a machine-learned potential, ±0.7 kcal/mol)**

reaction,reaction enthalpy (kcal/mol)
CC(C[N+](=O)[O-])c1nccc(Br)c1N + O[N+](=O)[O-] → CC(C[N+](=O)[O-])c1nc([N+](=O)[O-])cc(Br)c1N + O,-29.4
CC(C[N+](=O)[O-])c1nccc(Br)c1N + Cl → CC(C[N+](=O)[O-])c1nccc(Cl)c1N + Br,1.1
OCCNc1cccc(Cl)c1 → O=CCNc1cccc(Cl)c1 + [H][H],17.5
OCCNc1cccc(Cl)c1 + ClCl → OC(Cl)CNc1cccc(Cl)c1 + Cl,-34.5
C#CC1CCCC(N(C)C)C1 + ClCl → C#CC1(Cl)CCCC(N(C)C)C1 + Cl,-29.7
C#CC1CCCC(N(C)C)C1 + ClCl → C#CC1CC(Cl)CC(N(C)C)C1 + Cl,-31.5